Geometry (calculated, gas phase, Å, at the energy minimum)

**Nc1ccc(C[C@H](Br)C=O)cc1, C9H10BrNO**

Rotational constants (GHz): 1.886, 0.276, 0.252

22
Nc1ccc(C[C@H](Br)C=O)cc1 C9H10BrNO
H 2.533 0.864 -0.363
H -1.858 2.189 -1.471
Br 3.822 0.824 2.245
H -3.803 -0.795 -1.983
H 1.512 -0.566 3.587
C -0.188 -1.120 -0.412
H 2.469 -0.867 -0.038
C -2.126 0.070 -1.237
H -3.722 0.848 -2.220
N -3.469 0.082 -1.619
C 1.973 0.084 0.150
H 0.476 2.176 -0.707
C -0.077 1.245 -0.737
C -1.505 -1.119 -0.850
H 1.411 1.237 1.906
H -2.060 -2.047 -0.891
H 0.272 -2.050 -0.107
C 2.009 0.367 1.640
C -1.394 1.257 -1.174
C 1.643 -0.807 2.520
O 1.531 -1.934 2.111
C 0.550 0.061 -0.349

**Nc1ccc(C[C@H](C=O)B(O)O)cc1, C9H12BNO3**

Rotational constants (GHz): 1.700, 0.322, 0.288

26
Nc1ccc(C[C@H](C=O)B(O)O)cc1 C9H12BNO3
H -3.989 0.650 -0.623
C 0.946 1.039 -0.827
C 3.112 -0.006 -0.581
O -4.297 0.445 0.271
H 1.021 -0.891 1.938
H -1.492 -1.457 0.716
C 0.479 0.427 0.335
H 4.581 -0.024 -1.982
N 4.437 -0.164 -0.996
C 2.241 0.828 -1.283
H 3.318 -1.263 1.149
H -1.322 1.574 0.443
H 4.871 -1.015 -0.681
B -3.336 -0.231 0.946
C 1.355 -0.406 1.029
C 2.652 -0.622 0.585
H 2.585 1.324 -2.182
C -0.937 0.620 0.807
H -4.439 -0.387 2.525
H -0.967 0.651 1.897
O -3.565 -0.644 2.223
C -1.883 -0.549 -1.162
H -1.203 -1.266 -1.649
H 0.290 1.695 -1.385
C -1.897 -0.516 0.338
O -2.559 0.190 -1.852

**Nc1ccc(C[C@H](C=O)C(F)F)cc1, C10H11F2NO**

Rotational constants (GHz): 1.357, 0.345, 0.318

25
Nc1ccc(C[C@H](C=O)C(F)F)cc1 C10H11F2NO
F -1.654 -2.022 -1.956
H 2.570 1.766 1.519
H -1.760 1.625 -0.578
H -1.889 0.140 -4.030
H 0.644 -1.816 2.854
C -0.984 0.233 -1.993
C -0.345 0.375 0.446
C 0.672 -0.948 2.209
C -1.431 0.586 -0.574
H 3.295 0.534 3.464
H -2.306 -0.014 -0.323
C -0.350 -0.732 1.292
N 2.797 -0.293 3.181
H -0.097 0.819 -2.259
H 2.556 -0.863 3.974
C -0.569 -1.215 -2.118
H -1.169 -1.439 1.237
H 0.754 2.141 -0.088
C 1.751 1.060 1.459
F -0.080 -1.456 -3.366
C -2.047 0.562 -3.025
O -3.002 1.258 -2.788
C 0.725 1.265 0.549
C 1.737 -0.052 2.304
H 0.185 -1.514 -1.393

**Nc1ccc(C[C@H](S)C=O)cc1, C9H11NOS**

Rotational constants (GHz): 2.026, 0.390, 0.348

23
Nc1ccc(C[C@H](S)C=O)cc1 C9H11NOS
H 0.153 -2.128 1.399
N -0.300 3.951 0.638
H 1.602 2.430 1.699
H 0.118 -4.402 -0.934
C -0.510 0.632 -0.975
H 2.047 0.076 1.156
H 1.811 -1.758 -0.494
C 1.248 0.597 0.642
H 0.477 4.459 1.027
H 0.456 -1.788 -1.618
C 0.750 -1.535 -0.599
H -0.750 4.479 -0.092
H -1.112 0.130 -1.721
C -1.511 -2.465 0.115
C -0.007 2.630 0.291
H -2.116 -2.843 0.955
C -0.760 1.965 -0.678
C -0.021 -2.431 0.364
O -2.019 -2.166 -0.938
C 0.496 -0.077 -0.320
S 0.495 -4.180 0.332
H -1.549 2.494 -1.196
C 1.005 1.929 0.948